Reaction enthalpies from bond strengths, computed (gas phase, 298.15 K, bond dissociation enthalpies in kJ/mol, ±2 kJ/mol)

CSCC(N)CCO + Cl → OCCl + CSCC(C)N
Broken: C-C in CSCC(N)CCO 370, Cl-H in Cl 431
Formed: C-Cl in OCCl 348, C-H in CSCC(C)N 426
ΔH = 801 - 774 = 27 kJ/mol